Tautomers, calculated (isolated molecules, 298.15 K, ±0.3 kcal/mol):

tautomer A,tautomer B,ΔH (A to B) (kcal/mol),ΔG (A to B) (kcal/mol)
C=NC(=O)CO,C=NC(O)=CO,10.3,10.5
C=NC(=O)CO,C=NC(O)C=O,6.4,7.1
C=NC(=O)COC,C=NC(O)=COC,7.6,7.8
C=NC(=O)COc1ccccc1,C=NC(O)=COc1ccccc1,8.8,9.0